## Computed conformers of CC[C@@H]1C[C@H]1/C=C\OC(C)=O (gas phase, atoms numbered as in the SMILES, hydrogens last, ±0.4 kJ/mol)

| conformer | shape | ΔE (kJ/mol) |
| --- | --- | --- |
| 1 | C1-C2-C3-C4 152°; C4-C5-C6-C7 -150°; C6-C7-O8-C9 -178°; C7-O8-C9-C10 -178° | 0.00 |
| 2 | C1-C2-C3-C4 -83°; C4-C5-C6-C7 -147°; C6-C7-O8-C9 -177°; C7-O8-C9-C10 -178° | 0.57 |
| 3 | C1-C2-C3-C4 155°; C4-C5-C6-C7 117°; C6-C7-O8-C9 -178°; C7-O8-C9-C10 179° | 6.17 |
| 4 | C1-C2-C3-C4 -83°; C4-C5-C6-C7 35°; C6-C7-O8-C9 178°; C7-O8-C9-C10 180° | 7.83 |
| 5 | C1-C2-C3-C4 -84°; C4-C5-C6-C7 142°; C6-C7-O8-C9 -177°; C7-O8-C9-C10 -179° | 9.10 |